# Geometry of C[C@]12C[C@@H]3CC[C@H]3C[C@H]1[C@@H](NO)CCS2, C12H21NOS (computed, gas phase, Å, at the energy minimum)

Rotational constants (GHz): 0.717, 0.479, 0.363

36
C[C@]12C[C@@H]3CC[C@H]3C[C@H]1[C@@H](NO)CCS2 C12H21NOS
C -1.90 -0.55 -1.70
C -0.81 0.20 -0.94
C 0.28 0.60 -1.97
C 1.48 1.12 -1.24
C 2.94 1.32 -1.71
C 3.35 0.87 -0.27
C 2.01 0.11 -0.23
C 1.04 -0.14 0.89
C -0.25 -0.67 0.23
C -1.34 -1.00 1.26
N -0.90 -1.88 2.34
O -0.23 -3.02 1.76
C -1.94 0.23 1.94
C -2.62 1.16 0.95
S -1.48 1.79 -0.30
H -1.52 -1.52 -2.03
H -2.79 -0.72 -1.10
H -2.19 0.02 -2.58
H 0.55 -0.30 -2.54
H -0.16 1.31 -2.68
H 1.20 2.02 -0.68
H 3.23 0.57 -2.44
H 3.24 2.31 -2.05
H 4.28 0.31 -0.15
H 3.35 1.72 0.41
H 2.17 -0.83 -0.77
H 1.41 -0.88 1.60
H 0.85 0.79 1.43
H 0.02 -1.63 -0.23
H -2.15 -1.54 0.76
H -0.15 -1.41 2.84
H -0.72 -3.75 2.13
H -2.67 -0.11 2.68
H -1.16 0.78 2.47
H -3.00 2.05 1.45
H -3.46 0.66 0.47